Enthalpies of isomers (computed, isolated molecules, 298.15 K)

**C10H19BO3 (±0.01 eV)**

isomer	ΔH relative to the lowest isomer listed (eV)
C[C@]12CCOC[C@@H]1CC[C@@H](B(O)O)C2	0.000
C[C@]12CCOC[C@H]1CC[C@H](B(O)O)C2	0.077
C[C@]12CCOC[C@H]1CC[C@@H](B(O)O)C2	0.160
C[C@]12CCOC[C@@H]1CC[C@H](B(O)O)C2	0.219

**C3H7NS (±0.007 eV)**

isomer	ΔH relative to the lowest isomer listed (eV)
C/N=C(/C)S	0.000
C/N=C(\C)S	0.126

**C14H20FN5O2 (±0.014 eV)**

isomer	ΔH relative to the lowest isomer listed (eV)
NC(=O)c1cccc(CN[C@H]2CCN[C@@H](F)[C@@]2(N)C(N)=O)c1	0.000
NC(=O)c1cccc(CN[C@H]2CCN[C@H](F)[C@@]2(N)C(N)=O)c1	0.047
NC(=O)c1cccc(CN[C@H]2CCN[C@H](F)[C@]2(N)C(N)=O)c1	0.173
NC(=O)c1cccc(CN[C@H]2CCN[C@@H](F)[C@]2(N)C(N)=O)c1	0.176